Calculated geometry (gas phase, Å, at the energy minimum)

31
C11H17F2N
H 1.785 0.634 -3.573
H -2.563 0.486 -0.353
H -1.770 0.180 1.614
C 1.621 -1.058 0.211
C 0.304 -1.788 -0.261
N -2.215 -1.827 1.641
H 1.225 0.296 1.871
H 0.424 -2.120 -1.289
C -0.787 -0.757 -0.087
H 2.504 0.810 0.820
C -1.265 -0.752 1.368
H -0.437 -0.874 2.065
C 0.353 0.287 -2.089
H -0.139 -0.432 -2.734
H 2.030 1.606 -2.034
H 1.057 2.112 -0.462
H -1.776 -2.727 1.496
C 1.445 0.879 -2.578
H -2.052 -0.232 -1.934
F 0.745 3.083 1.712
H 2.294 -1.004 -0.641
H 0.122 -2.681 0.340
C -0.182 2.247 1.159
C 1.503 0.380 0.819
F -1.117 3.033 0.563
H 2.125 -1.669 0.960
C 0.509 1.384 0.136
C -1.766 0.033 -0.927
H -0.659 1.723 1.982
C -0.334 0.524 -0.779
H -2.984 -1.777 0.984

Structure: C=C[C@@]12C[C@@]1(CN)CCC[C@@H]2C(F)F

31
C11H17F2N
C -2.096 1.146 -1.917
H 0.764 -2.415 -1.937
H 0.942 -2.277 1.163
H 2.195 -1.836 0.031
H -1.901 -1.378 -0.756
H 2.559 -0.764 -1.807
F -2.254 0.778 2.224
H -0.117 1.784 -1.689
H 2.431 -0.751 2.290
C -0.528 0.269 -0.168
F -1.146 2.622 2.603
H 0.884 1.054 2.914
H 2.367 0.405 0.966
C -1.465 1.718 1.632
H -1.387 -1.424 0.990
H 1.932 -0.753 -3.299
H -0.263 -1.096 -2.496
C 1.332 -1.443 0.573
C 0.269 -1.002 -0.430
N 1.726 -0.532 -2.333
H -2.066 2.229 0.883
H 0.410 1.939 0.739
C 0.592 -1.333 -1.864
H -0.060 -0.396 2.629
C 1.782 -0.337 1.518
C 0.577 0.346 2.144
H -2.298 1.809 -2.746
C -0.900 1.123 -1.330
C -1.175 -1.081 -0.012
C -0.206 1.096 1.071
H -2.900 0.501 -1.586

Structure: C=C[C@@]12C[C@]1(CN)CCC[C@@H]2C(F)F